# Computed bonds broken and formed (gas phase, 298.15 K, bond dissociation enthalpies in kJ/mol, from a machine-learned potential, ±2 kJ/mol)

N#CCC(N)CC=O + N → N#CCC(N)N + CC=O
Broken: C-C in N#CCC(N)CC=O 322, N-H in N 449
Formed: C-N in N#CCC(N)N 349, C-H in CC=O 399
ΔH = 771 - 748 = 23 kJ/mol

N#CCC(N)CO + O → N#CCO + NCCO
Broken: C-C in N#CCC(N)CO 329, O-H in O 496
Formed: C-O in N#CCO 348, C-H in NCCO 391
ΔH = 825 - 739 = 86 kJ/mol